# Computed heats of reaction (gas phase, 298.15 K, machine-learned potential, ±4 kJ/mol)

reaction                                                                                                           ΔH (kJ/mol)  ΔG (kJ/mol)
CCOC(=O)C(NC)Oc1nnncc1OCC + C (methane) ⇌ CC (ethane) + CCOC(=O)C(NC)Oc1nnncc1OC                                   15           11
CCOC(=O)C(NC)Oc1nnncc1OCC + ClCl (chlorine) ⇌ CCOC(=O)C(NC)Oc1nnnc(Cl)c1OCC + Cl (hydrogen chloride)               -117         -117
CCOC(=O)C(NC)Oc1nnncc1OCC + ClCl (chlorine) ⇌ CCOC(=O)C(NC)Oc1nnncc1OC(C)Cl + Cl (hydrogen chloride)               -135         -131
CCOC(=O)C(NC)Oc1nnncc1OCC + O (water) ⇌ CCO (ethanol) + CCOc1cnnnc1OC(NC)C(=O)O                                    9            3
C=Cc1ccc2cccc(C(=O)O)c2c1 + Br (hydrogen bromide) ⇌ CC(Br)c1ccc2cccc(C(=O)O)c2c1                                   -69          -22
C=Cc1ccc2cccc(C(=O)O)c2c1 + O[N+](=O)[O-] (nitric acid) ⇌ C=Cc1ccc2cccc(C(=O)O)c2c1[N+](=O)[O-] + O (water)        -82          -73
C=Cc1ccc2cccc(C(=O)O)c2c1 + C (methane) ⇌ C=C (ethylene) + Cc1ccc2cccc(C(=O)O)c2c1                                 30           25
C=Cc1ccc2cccc(C(=O)O)c2c1 + Cl (hydrogen chloride) ⇌ O=C(O)c1cccc2ccc(CCCl)cc12                                    -52          -8
Cc1nnc(S(=O)(=O)c2ccccc2)s1 + O[N+](=O)[O-] (nitric acid) ⇌ Cc1nnc(S(=O)(=O)c2ccc([N+](=O)[O-])cc2)s1 + O (water)  -117         -110
Cc1nnc(S(=O)(=O)c2ccccc2)s1 + ClCl (chlorine) ⇌ O=S(=O)(c1ccccc1)c1nnc(CCl)s1 + Cl (hydrogen chloride)             -101         -97
Cc1nnc(S(=O)(=O)c2ccccc2)s1 + ClCl (chlorine) ⇌ Cc1nnc(S(=O)(=O)c2ccc(Cl)cc2)s1 + Cl (hydrogen chloride)           -120         -118
Cc1nnc(S(=O)(=O)c2ccccc2)s1 + ClCl (chlorine) ⇌ Cc1nnc(S(=O)(=O)c2cccc(Cl)c2)s1 + Cl (hydrogen chloride)           -118         -115
C=Cc1ccc(N(C)C)cn1 + Br (hydrogen bromide) ⇌ CC(Br)c1ccc(N(C)C)cn1                                                 -69          -24
C=Cc1ccc(N(C)C)cn1 + Cl (hydrogen chloride) ⇌ CC(Cl)c1ccc(N(C)C)cn1                                                -59          -15
C=Cc1ccc(N(C)C)cn1 + BrBr (bromine) ⇌ CN(C)c1ccc(C(Br)CBr)nc1                                                      -116         -67
C=Cc1ccc(N(C)C)cn1 + Cl (hydrogen chloride) ⇌ CN(C)c1ccc(CCCl)nc1                                                  -55          -10
Nc1ccc(C=O)nc1 + O (water) ⇌ Nc1ccc(C(O)O)nc1                                                                      -18          28
Nc1ccc(C=O)nc1 + CN (methylamine) ⇌ CN=Cc1ccc(N)cn1 + O (water)                                                    -21          -17
Nc1ccc(C=O)nc1 + OO (hydrogen peroxide) ⇌ Nc1ccc(C(=O)O)nc1 + O (water)                                            -367         -360
CC(C)[SiH2]OCS + ClCl (chlorine) ⇌ CC(C)[SiH2]OC(S)Cl + Cl (hydrogen chloride)                                     -130         -123
CC(C)[SiH2]OCS + ClCl (chlorine) ⇌ CC(CCl)[SiH2]OCS + Cl (hydrogen chloride)                                       -122         -119
CC(C)[SiH2]OCS + C (methane) ⇌ CC (ethane) + CC[SiH2]OCS                                                           6            3